## Electron affinities of radicals, computed (gas phase, 298.15 K, machine-learned potential, ±0.6 kcal/mol)

radical,anion,electron affinity (kcal/mol)
[NH]C(=O)c1cccc2ccc(S)cc12,[NH-]C(=O)c1cccc2ccc(S)cc12,73.8
NC(=O)c1cccc2ccc([S])cc12,NC(=O)c1cccc2ccc([S-])cc12,63.5
[NH]C(=O)c1cccc2ccc([N+](=O)[O-])cc12,[NH-]C(=O)c1cccc2ccc([N+](=O)[O-])cc12,79.7
[NH]Cc1ccc2cccc(C(F)(F)F)c2c1,[NH-]Cc1ccc2cccc(C(F)(F)F)c2c1,31.6
[NH]Cc1ccc2cccc(C3CC3)c2c1,[NH-]Cc1ccc2cccc(C3CC3)c2c1,27.4
[NH]Cc1ccc2cccc(CN)c2c1,[NH-]Cc1ccc2cccc(CN)c2c1,29.6
[NH]Cc1cccc2ccc(CN)cc12,[NH-]Cc1cccc2ccc(CN)cc12,27.8
[NH]Cc1ccc2cccc(CO)c2c1,[NH-]Cc1ccc2cccc(CO)c2c1,30.3
NCc1ccc2cccc(C[O])c2c1,NCc1ccc2cccc(C[O-])c2c1,53.8
[NH]Cc1ccc2cccc(Cl)c2c1,[NH-]Cc1ccc2cccc(Cl)c2c1,29.9
[NH]Cc1ccc2cccc(N)c2c1,[NH-]Cc1ccc2cccc(N)c2c1,27.9
[NH]c1cccc2ccc(CN)cc12,[NH-]c1cccc2ccc(CN)cc12,42.7
[NH]Cc1ccc2cccc(O)c2c1,[NH-]Cc1ccc2cccc(O)c2c1,29.1
NCc1ccc2cccc([O])c2c1,NCc1ccc2cccc([O-])c2c1,54.2
[NH]Cc1ccc2cccc(S)c2c1,[NH-]Cc1ccc2cccc(S)c2c1,30.3
NCc1ccc2cccc([S])c2c1,NCc1ccc2cccc([S-])c2c1,58.0
[NH]Cc1ccc2cccc([N+](=O)[O-])c2c1,[NH-]Cc1ccc2cccc([N+](=O)[O-])c2c1,36.5
[NH]Cc1ccc2ccccc2c1,[NH-]Cc1ccc2ccccc2c1,27.2